A relaxed molecule, calculated positions (Å). Atoms in the order of the SMILES, hydrogens last

atom,x (Å),y (Å),z (Å)
C1,-1.050,-1.567,-2.104
P2,-0.078,-0.072,-1.663
C3,-1.335,0.788,-0.637
C4,0.986,-0.795,-0.339
Si5,1.781,0.474,0.763
C6,0.545,0.827,2.184
O7,-0.270,0.025,2.576
O8,0.666,2.052,2.746
H9,-1.515,-2.017,-1.226
H10,-0.395,-2.299,-2.574
H11,-1.825,-1.298,-2.821
H12,-1.701,0.165,0.179
H13,-0.923,1.710,-0.225
H14,-2.171,1.066,-1.279
H15,0.412,-1.475,0.299
H16,1.772,-1.375,-0.829
H17,3.001,-0.037,1.418
H18,2.082,1.736,0.065
H19,0.017,2.092,3.464

SMILES: CP(C)C[SiH2]C(=O)O